Calculated reaction thermochemistry (gas phase, 298.15 K, ±0.8 kcal/mol)

reaction,type,heat of reaction (kcal/mol)
COC(=O)C1CCCCC1N(C)C + ClCl (chlorine) -> COC(=O)C1CCC(Cl)CC1N(C)C + Cl (hydrogen chloride),chlorination of a saturated carbon,-31.4
COC(=O)C1CCCCC1N(C)C + O (water) -> CN(C)C1CCCCC1C(=O)O + CO (methanol),hydrolysis of the C(=O)-O bond,3.7
COC(=O)C1CCCCC1N(C)C + ClCl (chlorine) -> COC(=O)C1CC(Cl)CCC1N(C)C + Cl (hydrogen chloride),chlorination of a saturated carbon,-31.6
COC(=O)C1CCCCC1N(C)C + C (methane) -> CC1CCCCC1N(C)C + COC=O (methyl formate),exchange of groups with methane,10.3